Effects of one substituent (computed, isolated molecules, 298.15 K, machine-learned potential, ±0.5 kcal/mol):

Deprotonation enthalpy

substituent,molecule,product,deprotonation enthalpy (kcal/mol)
nitro,CN(C=O)C[N+](=O)[O-],CN(C=O)[CH-][N+](=O)[O-],344.8
formyl,CN(C=O)CC=O,CN(C=O)[CH-]C=O,348.9
acetyl,CC(=O)CN(C)C=O,CC(=O)[CH-]N(C)C=O,352.1
carboxy,CN(C=O)CC(=O)O,CN(C=O)[CH-]C(=O)O,354.0
methylsulfonyl,CN(C=O)CS(C)(=O)=O,CN(C=O)[CH-]S(C)(=O)=O,356.0
cyano,CN(C=O)CC#N,CN(C=O)[CH-]C#N,356.5
methoxycarbonyl,COC(=O)CN(C)C=O,COC(=O)[CH-]N(C)C=O,357.1
methylsulfinyl,CN(C=O)CS(C)=O,CN(C=O)[CH-]S(C)=O,361.4
carbamoyl,CN(C=O)CC(N)=O,CN(C=O)[CH-]C(N)=O,362.0

Oxime formation with NO

substituent,molecule,product,reaction enthalpy (kcal/mol)
nitro,C#CC(O)C(=O)C[N+](=O)[O-],C#CC(O)C(C[N+](=O)[O-])=NO + O,-12.5
benzyl,C#CC(O)C(=O)CCc1ccccc1,C#CC(O)C(CCc1ccccc1)=NO + O,-9.7
H,C#CC(O)C(C)=O,C#CC(O)C(C)=NO + O,-9.5
4-fluorophenyl,C#CC(O)C(=O)Cc1ccc(F)cc1,C#CC(O)C(Cc1ccc(F)cc1)=NO + O,-9.4
isopropenyl,C#CC(O)C(=O)CC(=C)C,C#CC(O)C(CC(=C)C)=NO + O,-9.3
propynyl,C#CC(O)C(=O)CC#CC,C#CC(O)C(CC#CC)=NO + O,-9.2

Proton affinity

substituent,molecule,product,proton affinity (kcal/mol)
hydroxy,O=C(CO)c1cccc(O)c1,OCC(=[OH+])c1cccc(O)c1,197.6
trifluoromethyl,O=C(CC(F)(F)F)c1cccc(O)c1,Oc1cccc(C(=[OH+])CC(F)(F)F)c1,198.6
bromo,O=C(CBr)c1cccc(O)c1,Oc1cccc(C(=[OH+])CBr)c1,199.5
nitro,O=C(C[N+](=O)[O-])c1cccc(O)c1,O=[N+]([O-])CC(=[OH+])c1cccc(O)c1,200.2
chloro,O=C(CCl)c1cccc(O)c1,Oc1cccc(C(=[OH+])CCl)c1,204.2
H,CC(=O)c1cccc(O)c1,CC(=[OH+])c1cccc(O)c1,204.6
methylsulfonyl,CS(=O)(=O)CC(=O)c1cccc(O)c1,CS(=O)(=O)CC(=[OH+])c1cccc(O)c1,205.5
methyl,CCC(=O)c1cccc(O)c1,CCC(=[OH+])c1cccc(O)c1,207.0
tert-butyl,CC(C)(C)CC(=O)c1cccc(O)c1,CC(C)(C)CC(=[OH+])c1cccc(O)c1,208.1
ethynyl,C#CCC(=O)c1cccc(O)c1,C#CCC(=[OH+])c1cccc(O)c1,208.3
isopropyl,CC(C)CC(=O)c1cccc(O)c1,CC(C)CC(=[OH+])c1cccc(O)c1,208.6
benzyl,O=C(CCc1ccccc1)c1cccc(O)c1,Oc1cccc(C(=[OH+])CCc2ccccc2)c1,209.3
formyl,O=CCC(=O)c1cccc(O)c1,O=CCC(=[OH+])c1cccc(O)c1,210.0
vinyl,C=CCC(=O)c1cccc(O)c1,C=CCC(=[OH+])c1cccc(O)c1,210.0
carboxy,O=C(O)CC(=O)c1cccc(O)c1,O=C(O)CC(=[OH+])c1cccc(O)c1,212.2
cyclopropyl,O=C(CC1CC1)c1cccc(O)c1,Oc1cccc(C(=[OH+])CC2CC2)c1,212.3
phenyl,O=C(Cc1ccccc1)c1cccc(O)c1,Oc1cccc(C(=[OH+])Cc2ccccc2)c1,212.8
hydroxymethyl,O=C(CCO)c1cccc(O)c1,OCCC(=[OH+])c1cccc(O)c1,213.4
methoxycarbonyl,COC(=O)CC(=O)c1cccc(O)c1,COC(=O)CC(=[OH+])c1cccc(O)c1,215.9
amino,NCC(=O)c1cccc(O)c1,NCC(=[OH+])c1cccc(O)c1,217.4